# Computed bonds broken and formed (gas phase, 298.15 K, bond dissociation enthalpies in kJ/mol, ±2 kJ/mol)

NC(CC(=O)O)CC(F)F + N (ammonia) → NC(F)F + CC(N)CC(=O)O: ΔH 1.8 kJ/mol
  broken: C-C in NC(CC(=O)O)CC(F)F 400.9, N-H in N (ammonia) 448.6
  formed: C-N in NC(F)F 418.8, C-H in CC(N)CC(=O)O 428.9

CC(=O)Nc1c[nH]c(C=O)n1 + OO (hydrogen peroxide) → O=Cc1nc(NO)c[nH]1 + CC(=O)O (acetic acid): ΔH -95.5 kJ/mol
  broken: N-C in CC(=O)Nc1c[nH]c(C=O)n1 354.1, O-O in OO (hydrogen peroxide) 209.5
  formed: N-O in O=Cc1nc(NO)c[nH]1 201.6, C-O in CC(=O)O (acetic acid) 457.5